**Vibrations, computed (gas phase, harmonic)**

**O=C(Nc1cnccc1C(F)(F)F)C1CCCCCC1, C14H17F3N2O**

Harmonic vibrations (cm^-1): 12, 27, 40, 46, 61, 92, 128, 158, 160, 187, 203, 237, 265, 300, 306, 321, 337, 353, 387, 401, 450, 471, 487, 511, 536, 542, 590, 624, 624, 661, 716, 742, 756, 774, 786, 827, 841, 850, 856, 874, 901, 909, 953, 978, 989, 1007, 1022, 1042, 1060, 1075, 1081, 1090, 1137, 1147, 1158, 1182, 1193, 1211, 1218, 1224, 1240, 1256, 1272, 1282, 1300, 1314, 1339, 1348, 1352, 1357, 1376, 1382, 1396, 1400, 1404, 1419, 1456, 1488, 1492, 1494, 1496, 1502, 1511, 1514, 1562, 1626, 1651, 1772, 3010, 3014, 3017, 3020, 3024, 3034, 3047, 3064, 3066, 3070, 3074, 3082, 3094, 3190, 3226, 3247, 3638
Zero-point energy: 789.7 kJ/mol
Entropy at 298.15 K (vibrations below 60 cm^-1 counted as 60): 573.3 J/(mol K)
Rotational constants (GHz): 0.611, 0.185, 0.155

**Cc1ccc([C@@H](O)/C=C\c2cccs2)cc1, C14H14OS**

Harmonic vibrations (cm^-1): 15, 24, 33, 53, 65, 104, 154, 187, 203, 220, 294, 328, 344, 381, 407, 413, 453, 485, 539, 561, 577, 595, 630, 649, 711, 732, 752, 761, 772, 806, 835, 858, 870, 872, 884, 931, 966, 986, 991, 1006, 1030, 1040, 1061, 1065, 1072, 1095, 1130, 1149, 1198, 1209, 1232, 1244, 1270, 1289, 1314, 1335, 1372, 1383, 1394, 1418, 1439, 1447, 1479, 1496, 1503, 1553, 1566, 1625, 1665, 1678, 3023, 3039, 3105, 3128, 3154, 3165, 3169, 3177, 3182, 3190, 3211, 3224, 3255, 3806
Zero-point energy: 634.2 kJ/mol
Entropy at 298.15 K (vibrations below 60 cm^-1 counted as 60): 522.1 J/(mol K)
Rotational constants (GHz): 1.294, 0.192, 0.185

**C[S@@](=O)CC(=O)OCC#N, C5H7NO3S**

Harmonic vibrations (cm^-1): 41, 46, 64, 98, 161, 219, 245, 257, 303, 330, 346, 399, 414, 570, 588, 690, 714, 785, 863, 888, 934, 960, 996, 1046, 1072, 1112, 1148, 1216, 1297, 1317, 1341, 1406, 1453, 1462, 1470, 1478, 1800, 2304, 3048, 3097, 3102, 3153, 3167, 3167, 3172
Zero-point energy: 321.4 kJ/mol
Entropy at 298.15 K (vibrations below 60 cm^-1 counted as 60): 437.8 J/(mol K)
Rotational constants (GHz): 3.008, 0.589, 0.554

**CC[C@@H](N(C)C)S(=O)(=O)[C@@](O)(O/N=C\c1nnsn1)C(F)(F)F, C9H14F3N5O4S2**

Harmonic vibrations (cm^-1): 16, 23, 25, 41, 58, 81, 86, 96, 112, 140, 147, 177, 183, 197, 220, 230, 238, 238, 249, 259, 274, 278, 287, 310, 319, 346, 352, 362, 378, 448, 455, 506, 533, 542, 554, 569, 572, 591, 613, 623, 714, 724, 748, 755, 818, 828, 849, 863, 879, 892, 907, 940, 950, 986, 1006, 1041, 1058, 1070, 1075, 1120, 1123, 1126, 1181, 1204, 1208, 1211, 1225, 1236, 1258, 1262, 1303, 1327, 1332, 1343, 1354, 1359, 1385, 1396, 1427, 1439, 1449, 1476, 1490, 1498, 1507, 1511, 1514, 1520, 1524, 1567, 1685, 2998, 3008, 3043, 3045, 3071, 3088, 3092, 3106, 3117, 3130, 3134, 3154, 3172, 3207
Zero-point energy: 692.4 kJ/mol
Entropy at 298.15 K (vibrations below 60 cm^-1 counted as 60): 671.4 J/(mol K)
Rotational constants (GHz): 0.373, 0.143, 0.125

**CC[C@@H](N(C)C)S(=O)(=O)[C@](O)(O/N=C/c1nnsn1)C(F)(F)F, C9H14F3N5O4S2**

Harmonic vibrations (cm^-1): 14, 25, 29, 36, 55, 63, 78, 87, 109, 121, 134, 143, 163, 174, 196, 205, 224, 229, 234, 253, 264, 284, 286, 312, 316, 329, 346, 350, 367, 410, 428, 467, 494, 516, 529, 534, 554, 559, 599, 614, 642, 695, 705, 746, 750, 753, 796, 848, 855, 878, 938, 947, 956, 993, 1023, 1032, 1063, 1080, 1086, 1115, 1131, 1144, 1163, 1187, 1205, 1220, 1222, 1228, 1251, 1266, 1307, 1312, 1322, 1356, 1366, 1374, 1378, 1415, 1422, 1454, 1458, 1480, 1487, 1498, 1500, 1502, 1504, 1514, 1519, 1536, 1667, 3002, 3017, 3042, 3067, 3084, 3088, 3103, 3116, 3123, 3127, 3137, 3145, 3169, 3580
Zero-point energy: 689.2 kJ/mol
Entropy at 298.15 K (vibrations below 60 cm^-1 counted as 60): 689.8 J/(mol K)
Rotational constants (GHz): 0.306, 0.155, 0.124

**Cc1c(C(C)(C)C)cccc1C(F)(F)F, C12H15F3**

Harmonic vibrations (cm^-1): 47, 66, 97, 143, 158, 166, 197, 229, 261, 281, 293, 325, 327, 357, 371, 378, 394, 420, 434, 500, 516, 545, 552, 582, 617, 664, 708, 743, 787, 818, 820, 878, 942, 947, 950, 964, 998, 1025, 1046, 1049, 1065, 1111, 1123, 1166, 1172, 1201, 1222, 1234, 1242, 1262, 1296, 1311, 1349, 1400, 1403, 1423, 1436, 1476, 1482, 1492, 1498, 1506, 1510, 1516, 1521, 1534, 1541, 1632, 1644, 3033, 3036, 3041, 3067, 3102, 3104, 3113, 3116, 3143, 3149, 3168, 3197, 3213, 3230, 3237
Zero-point energy: 647.8 kJ/mol
Entropy at 298.15 K (vibrations below 60 cm^-1 counted as 60): 493.2 J/(mol K)
Rotational constants (GHz): 1.138, 0.384, 0.325